Bond lengths and angles, calculated (gas phase, atoms numbered as in the SMILES, hydrogens last)

**O=C(NC1CCCCC1)[C@H]1CCNC1**

bond	length (Å)
O1=C2	1.222
C2-N3	1.356
N3-C4	1.457
C4-C5	1.525
C5-C6	1.528
C6-C7	1.526
C7-C8	1.525
C8-C9	1.525
C2-C10	1.513
C10-C11	1.540
C11-C12	1.534
C12-N13	1.464
N13-C14	1.460
C9-C4	1.530
C14-C10	1.563
N3-H15	1.004
C4-H16	1.090
C5-H17	1.092
C5-H18	1.092
C6-H19	1.095
C6-H20	1.091
C7-H21	1.091
C7-H22	1.094
C8-H23	1.090
C8-H24	1.094
C9-H25	1.094
C9-H26	1.089
C10-H27	1.091
C11-H28	1.090
C11-H29	1.087
C12-H30	1.088
C12-H31	1.090
N13-H32	1.014
C14-H33	1.091
C14-H34	1.088

angle	value (degrees)
O1-C2-N3	122.3
O1-C2-C10	122.2
N3-C2-C10	115.4
C2-N3-C4	122.0
N3-C4-C5	109.5
N3-C4-C9	111.2
C5-C4-C9	110.9
C4-C5-C6	112.4
C5-C6-C7	111.0
C6-C7-C8	110.9
C7-C8-C9	111.1
C8-C9-C4	111.8
C2-C10-C11	112.4
C2-C10-C14	109.3

**NCCC(=O)CCO**

bond	length (Å)
N1-C2	1.461
C2-C3	1.516
C3-C4	1.509
C4=O5	1.217
C4-C6	1.510
C6-C7	1.517
C7-O8	1.413
N1-H9	1.012
N1-H10	1.010
C2-H11	1.089
C2-H12	1.094
C3-H13	1.094
C3-H14	1.092
C6-H15	1.093
C6-H16	1.093
C7-H17	1.088
C7-H18	1.093
O8-H19	0.961

angle	value (degrees)
N1-C2-C3	109.9
C2-C3-C4	113.3
C3-C4-O5	121.7
C3-C4-C6	116.9
O5-C4-C6	121.3
C4-C6-C7	112.8
C6-C7-O8	112.0

**FC(F)/C=C/C=C\C=C\c1cccs1**

bond	length (Å)
F1-C2	1.363
C2-F3	1.363
C2-C4	1.482
C4=C5	1.340
C5-C6	1.447
C6=C7	1.352
C7-C8	1.442
C8=C9	1.349
C9-C10	1.445
C10:C11	1.375
C11:C12	1.418
C12:C13	1.366
C13:S14	1.713
S14:C10	1.726
C2-H15	1.089
C4-H16	1.083
C5-H17	1.084
C6-H18	1.083
C7-H19	1.084
C8-H20	1.084
C9-H21	1.085
C11-H22	1.080
C12-H23	1.078
C13-H24	1.077

angle	value (degrees)
F1-C2-F3	106.1
F1-C2-C4	110.5
F3-C2-C4	110.4
C2-C4-C5	121.8
C4-C5-C6	123.3
C5-C6-C7	125.6
C6-C7-C8	126.4
C7-C8-C9	122.3
C8-C9-C10	126.0
C9-C10-C11	126.4
C9-C10-S14	123.1
C11-C10-S14	110.5
C10-C11-C12	113.2
C11-C12-C13	112.2

**NC[C@H](N)C(=O)OCCO**

bond	length (Å)
N1-C2	1.449
C2-C3	1.541
C3-N4	1.449
C3-C5	1.517
C5=O6	1.211
C5-O7	1.332
O7-C8	1.448
C8-C9	1.521
C9-O10	1.407
N1-H11	1.013
N1-H12	1.012
C2-H13	1.089
C2-H14	1.093
C3-H15	1.091
N4-H16	1.013
N4-H17	1.011
C8-H18	1.086
C8-H19	1.089
C9-H20	1.089
C9-H21	1.096
O10-H22	0.964

angle	value (degrees)
N1-C2-C3	114.2
C2-C3-N4	109.1
C2-C3-C5	108.5
N4-C3-C5	113.4
C3-C5-O6	124.0
C3-C5-O7	111.6
O6-C5-O7	124.4
C5-O7-C8	117.5
O7-C8-C9	114.1
C8-C9-O10	114.2

**COP(=O)(OC)OCP(C)C**

bond	length (Å)
C1-O2	1.435
O2-P3	1.570
P3=O4	1.459
P3-O5	1.572
O5-C6	1.434
P3-O7	1.572
O7-C8	1.446
C8-P9	1.839
P9-C10	1.834
P9-C11	1.834
C1-H12	1.084
C1-H13	1.087
C1-H14	1.088
C6-H15	1.084
C6-H16	1.087
C6-H17	1.089
C8-H18	1.091
C8-H19	1.091
C10-H20	1.089
C10-H21	1.090
C10-H22	1.089
C11-H23	1.089
C11-H24	1.089
C11-H25	1.089

angle	value (degrees)
C1-O2-P3	118.2
O2-P3-O4	115.8
O2-P3-O5	102.8
O2-P3-O7	102.6
O4-P3-O5	115.4
O4-P3-O7	115.7
O5-P3-O7	102.7
P3-O5-C6	118.2
P3-O7-C8	118.1
O7-C8-P9	112.4
C8-P9-C10	99.1
C8-P9-C11	99.5
C10-P9-C11	99.8